**Heats of reaction (computed, gas phase, 298.15 K, from a machine-learned potential, ±3 kJ/mol)**

reaction: type | reaction enthalpy (kJ/mol)
COc1cc(=O)c2ccccc2o1 + nitric acid (O[N+](=O)[O-]) ⇌ COc1cc(=O)c2cc([N+](=O)[O-])ccc2o1 + water (O): nitration of the aromatic ring with nitric acid | -122
COc1cc(=O)c2ccccc2o1 + nitric acid (O[N+](=O)[O-]) ⇌ COc1oc2ccccc2c(=O)c1[N+](=O)[O-] + water (O): nitration of the aromatic ring with nitric acid | -79
CC(C)c1c[nH]c2cc(Br)ccc12 + methane (C) ⇌ propane (CCC) + Cc1c[nH]c2cc(Br)ccc12: exchange of groups with methane | 17
CC(C)c1c[nH]c2cc(Br)ccc12 + hydrogen chloride (Cl) ⇌ CC(C)c1c[nH]c2cc(Cl)ccc12 + hydrogen bromide (Br): exchange of bromine for chlorine | 7